**Calculated reaction thermochemistry (isolated molecules, 298.15 K, ±0.04 eV)**

| reaction | type | heat of reaction (eV) |
| --- | --- | --- |
| COc1cccc(Cc2ccccc2)c1C(N)=O + chlorine, ClCl -> COc1cccc(Cc2ccc(Cl)cc2)c1C(N)=O + hydrogen chloride, Cl | chlorination of the aromatic ring | -1.296 |
| COc1cccc(Cc2ccccc2)c1C(N)=O + nitric acid, O[N+](=O)[O-] -> COc1cc([N+](=O)[O-])cc(Cc2ccccc2)c1C(N)=O + water, O | nitration of the aromatic ring with nitric acid | -1.323 |
| COc1cccc(Cc2ccccc2)c1C(N)=O + methane, C -> COc1cccc(C)c1C(N)=O + toluene, Cc1ccccc1 | exchange of groups with methane | 0.143 |
| COc1cccc(Cc2ccccc2)c1C(N)=O + chlorine, ClCl -> COc1cc(Cl)cc(Cc2ccccc2)c1C(N)=O + hydrogen chloride, Cl | chlorination of the aromatic ring | -1.280 |
| COc1cccc(Cc2ccccc2)c1C(N)=O + nitric acid, O[N+](=O)[O-] -> COc1c([N+](=O)[O-])ccc(Cc2ccccc2)c1C(N)=O + water, O | nitration of the aromatic ring with nitric acid | -1.083 |
| COc1cccc(Cc2ccccc2)c1C(N)=O + water, O -> COc1cccc(Cc2ccccc2)c1C(=O)O + ammonia, N | hydrolysis of the C(=O)-N bond | 0.131 |
| COc1cccc(Cc2ccccc2)c1C(N)=O + chlorine, ClCl -> NC(=O)c1c(Cc2ccccc2)cccc1OCCl + hydrogen chloride, Cl | chlorination of a saturated carbon | -1.255 |
| COc1cccc(Cc2ccccc2)c1C(N)=O + methane, C -> COc1cccc(Cc2ccccc2)c1C + formamide, NC=O | exchange of groups with methane | 0.308 |
| CC(=O)OC(=O)C[N+](=O)[O-] + 3 hydrogen, [H][H] -> CC(=O)OC(=O)CN + 2 water, O | reduction of the nitro group with hydrogen | -4.769 |
| CC(=O)OC(=O)C[N+](=O)[O-] + chlorine, ClCl -> CC(=O)OC(=O)C(Cl)[N+](=O)[O-] + hydrogen chloride, Cl | chlorination of a saturated carbon | -0.902 |
| CC(=O)OC(=O)C[N+](=O)[O-] + water, O -> acetic acid, CC(=O)O + O=C(O)C[N+](=O)[O-] | hydrolysis of the C(=O)-O bond | -0.457 |
| CC(=O)OC(=O)C[N+](=O)[O-] + chlorine, ClCl -> O=C(CCl)OC(=O)C[N+](=O)[O-] + hydrogen chloride, Cl | chlorination of a saturated carbon | -0.964 |
| CC(=O)OC(=O)C[N+](=O)[O-] + methane, C -> ethane, CC + O=COC(=O)C[N+](=O)[O-] | exchange of groups with methane | 0.393 |